Computed effects of one substituent (isolated molecules, 298.15 K, from a machine-learned potential, ±0.02 eV)

**Bond dissociation enthalpy**

| substituent | molecule | product | bond dissociation enthalpy (eV) |
| --- | --- | --- | --- |
| vinyl | C=CCNC(=O)COS(C)(=O)=O | C=CC[NH] + CS(=O)(=O)OC[C]=O | 4.322 |
| acetoxy | CC(=O)OCNC(=O)COS(C)(=O)=O | CC(=O)OC[NH] + CS(=O)(=O)OC[C]=O | 4.435 |
| fluoro | CS(=O)(=O)OCC(=O)NCF | CS(=O)(=O)OC[C]=O + [NH]CF | 4.246 |
| aminomethyl | CS(=O)(=O)OCC(=O)NCCN | CS(=O)(=O)OC[C]=O + [NH]CCN | 4.313 |
| isopropyl | CC(C)CNC(=O)COS(C)(=O)=O | CC(C)C[NH] + CS(=O)(=O)OC[C]=O | 4.331 |
| trifluoromethyl | CS(=O)(=O)OCC(=O)NCC(F)(F)F | CS(=O)(=O)OC[C]=O + [NH]CC(F)(F)F | 4.339 |
| H | CNC(=O)COS(C)(=O)=O | C[NH] + CS(=O)(=O)OC[C]=O | 4.319 |

**Deprotonation enthalpy**

| substituent | molecule | product | deprotonation enthalpy (eV) |
| --- | --- | --- | --- |
| 4-chlorophenyl | O=C(O)Cc1ccc(Cl)cc1 | O=C(O)[CH-]c1ccc(Cl)cc1 | 14.954 |
| acetyl | CC(=O)CC(=O)O | CC(=O)[CH-]C(=O)O | 14.332 |
| formyl | O=CCC(=O)O | O=C[CH-]C(=O)O | 14.216 |
| propargyl | C#CCCC(=O)O | C#CC[CH-]C(=O)O | 15.824 |
| trifluoromethyl | O=C(O)CC(F)(F)F | O=C(O)[CH-]C(F)(F)F | 15.125 |
| methyl | CCC(=O)O (propionic acid) | C[CH-]C(=O)O | 16.109 |
| carboxymethyl | O=C(O)CCC(=O)O | O=C(O)[CH-]CC(=O)O | 15.230 |
| 4-fluorophenyl | O=C(O)Cc1ccc(F)cc1 | O=C(O)[CH-]c1ccc(F)cc1 | 15.090 |
| tert-butyl | CC(C)(C)CC(=O)O | CC(C)(C)[CH-]C(=O)O | 15.914 |
| methoxymethyl | COCCC(=O)O | COC[CH-]C(=O)O | 15.672 |
| dimethylamino | CN(C)CC(=O)O | CN(C)[CH-]C(=O)O | 15.982 |
| dihydroxyboryl | O=C(O)CB(O)O | O=C(O)[CH-]B(O)O | 15.240 |
| allyl | C=CCCC(=O)O | C=CC[CH-]C(=O)O | 15.883 |
| silyl | O=C(O)C[SiH3] | O=C(O)[CH-][SiH3] | 15.332 |
| mercapto | O=C(O)CS | O=C(O)[CH-]S | 15.470 |
| 4-(trifluoromethyl)phenyl | O=C(O)Cc1ccc(C(F)(F)F)cc1 | O=C(O)[CH-]c1ccc(C(F)(F)F)cc1 | 14.735 |
| cyclopropyl | O=C(O)CC1CC1 (carboxymethylcyclopropane) | O=C(O)[CH-]C1CC1 | 15.959 |
| 4-methoxyphenyl | COc1ccc(CC(=O)O)cc1 | COc1ccc([CH-]C(=O)O)cc1 | 15.277 |
| methoxycarbonyl | COC(=O)CC(=O)O | COC(=O)[CH-]C(=O)O | 14.560 |
| acetamido | CC(=O)NCC(=O)O | CC(=O)N[CH-]C(=O)O | 15.493 |
| isopropyl | CC(C)CC(=O)O | CC(C)[CH-]C(=O)O | 15.991 |
| H | CC(=O)O (acetic acid) | [CH2-]C(=O)O | 16.088 |

**Loss of hydrogen from the alcohol**

| substituent | molecule | product | reaction enthalpy (eV) |
| --- | --- | --- | --- |
| phenyl | OCC(CO)Cc1ccccc1 | O=CC(CO)Cc1ccccc1 + [H][H] | 0.763 |
| 4-methoxyphenyl | COc1ccc(CC(CO)CO)cc1 | COc1ccc(CC(C=O)CO)cc1 + [H][H] | 0.756 |
| chloromethyl | OCC(CO)CCCl | O=CC(CO)CCCl + [H][H] | 0.693 |
| cyclobutyl | OCC(CO)CC1CCC1 | O=CC(CO)CC1CCC1 + [H][H] | 0.707 |
| methoxy | COCC(CO)CO | COCC(C=O)CO + [H][H] | 0.782 |
| H | CC(CO)CO | CC(C=O)CO + [H][H] | 0.732 |
| benzyl | OCC(CO)CCc1ccccc1 | O=CC(CO)CCc1ccccc1 + [H][H] | 0.694 |
| methylthio | CSCC(CO)CO | CSCC(C=O)CO + [H][H] | 0.742 |
| vinyl | C=CCC(CO)CO | C=CCC(C=O)CO + [H][H] | 0.738 |
| ethynyl | C#CCC(CO)CO | C#CCC(C=O)CO + [H][H] | 0.782 |